# Reaction energies (computed, isolated molecules, 298.15 K, ±0.03 eV)

reaction: type; reaction enthalpy (eV); ΔG (eV)
CCCOC=CP(C)C + BrBr (bromine) ⇌ CCCOC(Br)C(Br)P(C)C: addition of bromine to the C=C bond; -1.091; -0.593